Electron affinities of radicals (calculated, gas phase, 298.15 K, ±2 kJ/mol):

| radical | anion | electron affinity (kJ/mol) |
| --- | --- | --- |
| [CH2]C(=O)C=COCC(=C)c1ccc(N)cc1 | C=C(COC=CC([CH2-])=O)c1ccc(N)cc1 | 186.5 |
| C=C(COC=CC(C)=O)c1ccc([NH])cc1 | C=C(COC=CC(C)=O)c1ccc([NH-])cc1 | 205.0 |
| [C]#CC=CC(=O)OCc1ccc(C(F)(F)F)cc1 | [C-]#CC=CC(=O)OCc1ccc(C(F)(F)F)cc1 | 363.0 |
| [CH2]C(=O)OCC(=O)N(C)CCC#N | [CH2-]C(=O)OCC(=O)N(C)CCC#N | 235.8 |
| CC(=O)O[CH]C(=O)N(C)CCC#N | CC(=O)O[CH-]C(=O)N(C)CCC#N | 196.0 |
| CC(=O)OCC(=O)N(C)C[CH]C#N | CC(=O)OCC(=O)N(C)C[CH-]C#N | 209.2 |